Relaxed molecules, calculated positions (Å). Atoms in no particular order

Positions:
C1 0.212 -1.781 -1.396
H2 0.669 2.125 -0.132
C3 0.452 -1.173 1.068
O4 -1.543 3.320 2.602
C5 -0.170 -0.893 -0.279
C6 -0.189 3.205 2.177
H7 1.876 -0.134 -0.214
H8 0.402 3.583 3.009
H9 -0.178 -1.004 1.928
C10 0.926 -0.002 0.288
C11 0.180 1.791 1.868
H12 -0.293 -3.753 -3.080
H13 -1.170 -0.492 -0.306
H14 0.090 1.079 2.682
C15 -0.464 -2.733 -3.415
H16 0.005 3.839 1.308
O17 1.278 -2.338 -1.504
H18 0.426 -2.372 -3.925
O19 -0.775 -1.890 -2.300
C20 0.580 1.388 0.660
H21 -2.094 2.950 1.910
H22 1.106 -2.031 1.116
H23 -1.328 -2.684 -4.066

Bonds of each atom but hydrogen, with their lengths:
C1: C5 1.477, O17 1.208, O19 1.343
C3: C5 1.510, H9 1.079, C10 1.485, H22 1.080
O4: C6 1.424, H21 0.959
C5: C1 1.477, C3 1.510, C10 1.522, H13 1.078
C6: O4 1.424, H8 1.088, C11 1.494, H16 1.093
C10: C3 1.485, C5 1.522, H7 1.083, C20 1.480
C11: C6 1.494, H14 1.085, C20 1.335
C15: H12 1.087, H18 1.087, O19 1.432, H23 1.083
O17: C1 1.208
O19: C1 1.343, C15 1.432
C20: H2 1.086, C10 1.480, C11 1.335

Double bonds: C1=O17, C11=C20

SMILES: COC(=O)[C@H]1C[C@@H]1/C=C/CO

Atoms in the order of the SMILES: C15, O19, C1, O17, C5, C3, C10, C20, C11, C6, O4

---

Positions:
H1 -0.153 1.286 2.249
H2 -0.614 1.010 -0.535
H3 1.612 1.379 2.142
O4 0.778 0.195 0.739
H5 -2.381 -0.678 -0.042
H6 -1.839 0.067 1.456
C7 0.694 1.335 1.561
C8 -1.528 -0.565 0.628
H9 -0.729 -1.039 -1.916
H10 1.516 -0.803 -2.731
N11 1.177 -0.201 -1.994
H12 -1.262 -1.545 1.024
H13 0.605 2.245 0.959
C14 0.113 -0.861 -1.247
H15 1.953 -0.033 -1.366
C16 -0.348 0.032 -0.116
H17 0.407 -1.825 -0.813

Bonds of each atom but hydrogen, with their lengths:
O4: C7 1.408, C16 1.423
C7: H1 1.092, H3 1.087, O4 1.408, H13 1.095
C8: H5 1.091, H6 1.087, H12 1.090, C16 1.517
N11: H10 1.010, C14 1.458, H15 1.012
C14: H9 1.090, N11 1.458, C16 1.513, H17 1.097
C16: H2 1.097, O4 1.423, C8 1.517, C14 1.513

SMILES: CO[C@H](C)CN

Atoms in the order of the SMILES: C7, O4, C16, C8, C14, N11

---

Positions:
H1 1.594 1.101 -1.790
O2 2.189 2.139 0.594
H3 -0.510 -2.264 0.328
C4 2.834 1.158 -0.043
C5 2.026 0.396 -1.080
O6 -0.315 1.558 -0.140
H7 2.732 -0.241 -1.604
H8 -1.932 -2.090 1.348
H9 -3.434 0.023 0.046
H10 -2.871 0.150 1.721
O11 3.984 0.901 0.199
H12 0.619 -1.214 -1.228
H13 1.289 -1.027 0.376
N14 -1.400 -0.361 0.328
H15 -2.449 1.415 0.545
C16 -0.313 0.325 -0.083
H17 1.255 2.144 0.298
C18 0.916 -0.471 -0.487
H19 -2.117 -2.192 -0.407
C20 -1.487 -1.804 0.396
C21 -2.612 0.353 0.682

Bonds of each atom but hydrogen, with their lengths:
O2: C4 1.336, H17 0.980
C4: O2 1.336, C5 1.519, O11 1.203
C5: H1 1.090, C4 1.519, H7 1.086, C18 1.528
O6: C16 1.234
O11: C4 1.203
N14: C16 1.349, C20 1.447, C21 1.451
C16: O6 1.234, N14 1.349, C18 1.519
C18: C5 1.528, H12 1.091, H13 1.092, C16 1.519
C20: H3 1.082, H8 1.089, N14 1.447, H19 1.092
C21: H9 1.090, H10 1.090, N14 1.451, H15 1.083

Double bonds: C4=O11, O6=C16

SMILES: CN(C)C(=O)CCC(=O)O

Atoms in the order of the SMILES: C21, N14, C20, C16, O6, C18, C5, C4, O11, O2